Relaxed molecules, computed positions (Å). Atoms in no particular order

atom x y z
H1 2.846 -1.570 -1.697
H2 -1.390 -0.580 3.405
C3 -1.808 1.503 0.187
C4 -2.934 1.078 0.889
H5 0.419 2.248 -0.958
H6 -0.973 -1.256 -0.412
H7 1.189 -0.853 -2.531
F8 0.593 -2.468 -0.567
C9 -0.529 1.182 0.632
H10 -3.920 1.336 0.530
C11 -0.238 -1.564 -1.152
H12 -3.658 -0.008 2.591
C13 -0.391 0.427 1.800
C14 0.702 1.568 -0.151
N15 2.548 0.070 -0.327
H16 -0.158 0.242 -2.227
H17 1.426 2.070 0.488
C18 0.559 -0.427 -1.752
C19 -2.786 0.326 2.047
H20 0.601 0.164 2.143
F21 -0.892 -2.219 -2.150
C22 1.376 0.349 -0.737
C23 -1.511 0.004 2.504
H24 3.295 -1.833 -0.013
C25 3.267 -1.092 -0.811
H26 -1.926 2.092 -0.715
H27 4.292 -0.792 -1.017

Bonds of each atom but hydrogen, with their lengths:
C3: C4 1.393, C9 1.392, H26 1.084
C4: C3 1.393, H10 1.081, C19 1.389
F8: C11 1.360
C9: C3 1.392, C13 1.398, C14 1.509
C11: H6 1.088, F8 1.360, C18 1.513, F21 1.361
C13: C9 1.398, H20 1.082, C23 1.389
C14: H5 1.093, C9 1.509, H17 1.088, C22 1.511
N15: C22 1.273, C25 1.450
C18: H7 1.089, C11 1.513, H16 1.090, C22 1.517
C19: C4 1.389, H12 1.081, C23 1.392
F21: C11 1.361
C22: C14 1.511, N15 1.273, C18 1.517
C23: H2 1.081, C13 1.389, C19 1.392
C25: H1 1.091, N15 1.450, H24 1.089, H27 1.088

Double bond: N15=C22
Aromatic bonds: C3:C4, C3:C9, C4:C19, C9:C13, C13:C23, C19:C23

SMILES: C/N=C(/Cc1ccccc1)CC(F)F

Atoms in the order of the SMILES: C25, N15, C22, C14, C9, C13, C23, C19, C4, C3, C18, C11, F8, F21


atom x y z
N1 -2.151 2.495 -3.284
H2 -2.612 3.372 -3.104
F3 4.229 -3.246 1.068
H4 -1.596 -1.558 1.599
H5 2.239 -3.252 0.963
C6 -1.302 2.593 -1.015
C7 3.083 -1.503 0.021
H8 -2.170 -0.906 3.891
F9 3.132 -3.710 -0.758
C10 3.096 -2.940 0.371
H11 -1.452 3.665 -1.005
C12 -1.053 -0.772 2.112
H13 0.529 0.635 1.946
C14 2.066 -0.694 0.319
C15 0.021 -0.101 1.316
H16 -1.690 -0.102 -3.026
H17 -0.481 2.545 0.957
C18 -0.535 0.584 0.093
C19 -1.655 1.858 -2.148
H20 -0.827 0.363 3.870
C21 -0.886 -0.149 -1.041
C22 -0.748 1.958 0.088
O23 0.958 -1.133 0.961
C24 -1.435 0.478 -2.148
H25 3.940 -1.107 -0.502
H26 2.077 0.355 0.049
H27 -0.712 -1.217 -1.062
H28 -2.702 1.908 -3.886
C29 -1.367 -0.421 3.356

Bonds of each atom but hydrogen, with their lengths:
N1: H2 1.007, C19 1.394, H28 1.005
F3: C10 1.365
C6: H11 1.082, C19 1.396, C22 1.388
C7: C10 1.479, C14 1.333, H25 1.079
F9: C10 1.367
C10: F3 1.365, H5 1.087, C7 1.479, F9 1.367
C12: H4 1.084, C15 1.496, C29 1.330
C14: C7 1.333, O23 1.354, H26 1.083
C15: C12 1.496, H13 1.094, C18 1.508, O23 1.438
C18: C15 1.508, C21 1.395, C22 1.390
C19: N1 1.394, C6 1.396, C24 1.397
C21: C18 1.395, C24 1.386, H27 1.082
C22: C6 1.388, H17 1.082, C18 1.390
O23: C14 1.354, C15 1.438
C24: H16 1.083, C19 1.397, C21 1.386
C29: H8 1.080, C12 1.330, H20 1.082

Double bonds: C7=C14, C12=C29
Aromatic bonds: C6:C19, C6:C22, C18:C21, C18:C22, C19:C24, C21:C24

SMILES: C=C[C@@H](O/C=C\C(F)F)c1ccc(N)cc1

Atoms in the order of the SMILES: C29, C12, C15, O23, C14, C7, C10, F9, F3, C18, C22, C6, C19, N1, C24, C21